Calculated reaction enthalpies from bond strengths (isolated molecules, 298.15 K, bond dissociation enthalpies in kcal/mol, ±0.5 kcal/mol)

CSCS(=O)(=O)NCC(=O)O + hydrogen bromide (Br) → O=C(O)Br + CNS(=O)(=O)CSC
Broken: C-C in CSCS(=O)(=O)NCC(=O)O 87.2, Br-H in hydrogen bromide (Br) 87.2
Formed: C-Br in O=C(O)Br 68.8, C-H in CNS(=O)(=O)CSC 95.5
ΔH = 174.4 - 164.3 = 10.1 kcal/mol

N#Cc1ccc(C(O)CC=O)cc1 + water (O) → O=CCC(O)O + benzonitrile (N#Cc1ccccc1)
Broken: C-C in N#Cc1ccc(C(O)CC=O)cc1 99.6, O-H in water (O) 118.6
Formed: C-O in O=CCC(O)O 98.6, C-H in benzonitrile (N#Cc1ccccc1) 113.2
ΔH = 218.2 - 211.8 = 6.4 kcal/mol

CC(=O)NC1CCC(Br)C1 + hydrogen bromide (Br) → bromomethane (CBr) + O=CNC1CCC(Br)C1
Broken: C-C in CC(=O)NC1CCC(Br)C1 88.6, Br-H in hydrogen bromide (Br) 87.2
Formed: C-Br in bromomethane (CBr) 70.2, C-H in O=CNC1CCC(Br)C1 94.2
ΔH = 175.8 - 164.4 = 11.4 kcal/mol